**Reaction energies (computed, isolated molecules, 298.15 K, ±0.02 to 0.05 eV)**

{"reaction": "O=C(O)COc1cccc(CO)c1 + methylamine (CN) = CNC(=O)COc1cccc(CO)c1 + water (O)", "heat_of_reaction_ev": -0.426, "delta_g_ev": -0.396}
{"reaction": "O=C(O)COc1cccc(CO)c1 + chlorine (ClCl) = O=C(O)C(Cl)Oc1cccc(CO)c1 + hydrogen chloride (Cl)", "heat_of_reaction_ev": -1.158, "delta_g_ev": -1.136}
{"reaction": "O=C(O)COc1cccc(CO)c1 + methane (C) = CCOc1cccc(CO)c1 + formic acid (O=CO)", "heat_of_reaction_ev": 0.207, "delta_g_ev": 0.108}
{"reaction": "O=C(O)COc1cccc(CO)c1 = COc1cccc(CO)c1 + carbon dioxide (O=C=O)", "heat_of_reaction_ev": -0.367, "delta_g_ev": -0.840}
{"reaction": "O=C(O)COc1cccc(CO)c1 = O=Cc1cccc(OCC(=O)O)c1 + hydrogen ([H][H])", "heat_of_reaction_ev": 0.594, "delta_g_ev": 0.236}
{"reaction": "O=C(O)COc1cccc(CO)c1 + chlorine (ClCl) = O=C(O)COc1cc(CO)ccc1Cl + hydrogen chloride (Cl)", "heat_of_reaction_ev": -1.188, "delta_g_ev": -1.161}
{"reaction": "O=C(O)COc1cccc(CO)c1 + nitric acid (O[N+](=O)[O-]) = O=C(O)COc1cc(CO)cc([N+](=O)[O-])c1 + water (O)", "heat_of_reaction_ev": -1.301, "delta_g_ev": -1.233}
{"reaction": "O=C(O)COc1cccc(CO)c1 + chlorine (ClCl) = O=C(O)COc1cccc(CO)c1Cl + hydrogen chloride (Cl)", "heat_of_reaction_ev": -1.186, "delta_g_ev": -1.146}
{"reaction": "Cc1cc(S(N)(=O)=O)nc(O)c1OC(F)(F)F + nitric acid (O[N+](=O)[O-]) = Cc1c(OC(F)(F)F)c(O)nc(S(N)(=O)=O)c1[N+](=O)[O-] + water (O)", "heat_of_reaction_ev": -0.898, "delta_g_ev": -0.778}
{"reaction": "Cc1cc(S(N)(=O)=O)nc(O)c1OC(F)(F)F + chlorine (ClCl) = Cc1c(Cl)c(S(N)(=O)=O)nc(O)c1OC(F)(F)F + hydrogen chloride (Cl)", "heat_of_reaction_ev": -1.038, "delta_g_ev": -0.967}
{"reaction": "Cc1cc(S(N)(=O)=O)nc(O)c1OC(F)(F)F + chlorine (ClCl) = NS(=O)(=O)c1cc(CCl)c(OC(F)(F)F)c(O)n1 + hydrogen chloride (Cl)", "heat_of_reaction_ev": -1.060, "delta_g_ev": -1.010}
{"reaction": "CC(=O)NCOc1cc(Cl)ccc1SCc1nnno1 + chlorine (ClCl) = CC(=O)NCOc1cc(Cl)cc(Cl)c1SCc1nnno1 + hydrogen chloride (Cl)", "heat_of_reaction_ev": -1.152, "delta_g_ev": -1.123}
{"reaction": "CC(=O)NCOc1cc(Cl)ccc1SCc1nnno1 + hydrogen peroxide (OO) = CC(=O)NCOc1cc(Cl)ccc1S(=O)Cc1nnno1 + water (O)", "heat_of_reaction_ev": -2.167, "delta_g_ev": -2.098}
{"reaction": "CC(=O)NCOc1cc(Cl)ccc1SCc1nnno1 + chlorine (ClCl) = CC(=O)NCOc1c(SCc2nnno2)ccc(Cl)c1Cl + hydrogen chloride (Cl)", "heat_of_reaction_ev": -1.044, "delta_g_ev": -1.016}
{"reaction": "CC(=O)NCOc1cc(Cl)ccc1SCc1nnno1 + nitric acid (O[N+](=O)[O-]) = CC(=O)NCOc1c(SCc2nnno2)ccc(Cl)c1[N+](=O)[O-] + water (O)", "heat_of_reaction_ev": -0.816, "delta_g_ev": -0.759}
{"reaction": "CC(=O)NCOc1cc(Cl)ccc1SCc1nnno1 + water (O) = acetic acid (CC(=O)O) + NCOc1cc(Cl)ccc1SCc1nnno1", "heat_of_reaction_ev": 0.114, "delta_g_ev": 0.035}
{"reaction": "CC(=O)NCOc1cc(Cl)ccc1SCc1nnno1 + nitric acid (O[N+](=O)[O-]) = CC(=O)NCOc1cc(Cl)c([N+](=O)[O-])cc1SCc1nnno1 + water (O)", "heat_of_reaction_ev": -1.010, "delta_g_ev": -0.931}
{"reaction": "CC(=O)NCOc1cc(Cl)ccc1SCc1nnno1 + methane (C) = CSc1ccc(Cl)cc1OCNC(C)=O + Cc1nnno1", "heat_of_reaction_ev": 0.136, "delta_g_ev": -0.038}
{"reaction": "CC(=O)NCOc1cc(Cl)ccc1SCc1nnno1 + chlorine (ClCl) = O=C(CCl)NCOc1cc(Cl)ccc1SCc1nnno1 + hydrogen chloride (Cl)", "heat_of_reaction_ev": -1.061, "delta_g_ev": -0.999}
{"reaction": "C#CCCN(C=O)CC(F)F + chlorine (ClCl) = C#CC(Cl)CN(C=O)CC(F)F + hydrogen chloride (Cl)", "heat_of_reaction_ev": -1.118, "delta_g_ev": -1.090}
{"reaction": "C#CCCN(C=O)CC(F)F + methane (C) = propyne (C#CC) + CCN(C=O)CC(F)F", "heat_of_reaction_ev": 0.083, "delta_g_ev": 0.014}
{"reaction": "C#CCCN(C=O)CC(F)F + methane (C) = acetylene (C#C) + CCCN(C=O)CC(F)F", "heat_of_reaction_ev": 0.284, "delta_g_ev": 0.277}
{"reaction": "C#CCCN(C=O)CC(F)F + hydrogen peroxide (OO) = C#CCCN(CC(F)F)C(=O)O + water (O)", "heat_of_reaction_ev": -3.581, "delta_g_ev": -3.518}
{"reaction": "C#CCCN(C=O)CC(F)F + water (O) = C#CCCNCC(F)F + formic acid (O=CO)", "heat_of_reaction_ev": 0.343, "delta_g_ev": 0.283}
{"reaction": "C#CCCN(C=O)CC(F)F + chlorine (ClCl) = C#CCC(Cl)N(C=O)CC(F)F + hydrogen chloride (Cl)", "heat_of_reaction_ev": -1.278, "delta_g_ev": -1.231}
{"reaction": "C#CCCN(C=O)CC(F)F + hydrogen ([H][H]) = C=CCCN(C=O)CC(F)F", "heat_of_reaction_ev": -1.722, "delta_g_ev": -1.338}
{"reaction": "CS(=O)(=O)c1cocc1N + nitric acid (O[N+](=O)[O-]) = CS(=O)(=O)c1c(N)coc1[N+](=O)[O-] + water (O)", "heat_of_reaction_ev": -0.854, "delta_g_ev": -0.776}
{"reaction": "CS(=O)(=O)c1cocc1N + chlorine (ClCl) = CS(=O)(=O)c1c(N)coc1Cl + hydrogen chloride (Cl)", "heat_of_reaction_ev": -1.069, "delta_g_ev": -1.040}
{"reaction": "CS(=O)(=O)c1cocc1N + chlorine (ClCl) = CS(=O)(=O)c1coc(Cl)c1N + hydrogen chloride (Cl)", "heat_of_reaction_ev": -1.159, "delta_g_ev": -1.144}
{"reaction": "CS(=O)(=O)c1cocc1N + chlorine (ClCl) = Nc1cocc1S(=O)(=O)CCl + hydrogen chloride (Cl)", "heat_of_reaction_ev": -1.000, "delta_g_ev": -0.977}
{"reaction": "CS(=O)(=O)c1cocc1N + nitric acid (O[N+](=O)[O-]) = CS(=O)(=O)c1coc([N+](=O)[O-])c1N + water (O)", "heat_of_reaction_ev": -1.290, "delta_g_ev": -1.218}
{"reaction": "CSc1c[nH]c(F)n1 + nitric acid (O[N+](=O)[O-]) = CSc1nc(F)[nH]c1[N+](=O)[O-] + water (O)", "heat_of_reaction_ev": -1.266, "delta_g_ev": -1.184}
{"reaction": "CSc1c[nH]c(F)n1 + hydrogen peroxide (OO) = CS(=O)c1c[nH]c(F)n1 + water (O)", "heat_of_reaction_ev": -2.181, "delta_g_ev": -2.106}
{"reaction": "CSc1c[nH]c(F)n1 + chlorine (ClCl) = Fc1nc(SCCl)c[nH]1 + hydrogen chloride (Cl)", "heat_of_reaction_ev": -1.194, "delta_g_ev": -1.156}
{"reaction": "CSc1c[nH]c(F)n1 + chlorine (ClCl) = CSc1nc(F)[nH]c1Cl + hydrogen chloride (Cl)", "heat_of_reaction_ev": -1.070, "delta_g_ev": -1.051}
{"reaction": "Cc1ccc(-c2ncccc2CC(=O)O)cc1 + chlorine (ClCl) = O=C(O)Cc1cccnc1-c1ccc(CCl)cc1 + hydrogen chloride (Cl)", "heat_of_reaction_ev": -1.185, "delta_g_ev": -1.129}
{"reaction": "Cc1ccc(-c2ncccc2CC(=O)O)cc1 + methylamine (CN) = CNC(=O)Cc1cccnc1-c1ccc(C)cc1 + water (O)", "heat_of_reaction_ev": -0.332, "delta_g_ev": -0.288}
{"reaction": "Cc1ccc(-c2ncccc2CC(=O)O)cc1 + nitric acid (O[N+](=O)[O-]) = Cc1ccc(-c2nccc([N+](=O)[O-])c2CC(=O)O)cc1 + water (O)", "heat_of_reaction_ev": -1.158, "delta_g_ev": -1.060}
{"reaction": "Cc1ccc(-c2ncccc2CC(=O)O)cc1 + nitric acid (O[N+](=O)[O-]) = Cc1ccc(-c2nc([N+](=O)[O-])ccc2CC(=O)O)cc1 + water (O)", "heat_of_reaction_ev": -1.268, "delta_g_ev": -1.203}
{"reaction": "Cc1ccc(-c2ncccc2CC(=O)O)cc1 + methane (C) = acetic acid (CC(=O)O) + Cc1ccc(-c2ncccc2C)cc1", "heat_of_reaction_ev": 0.063, "delta_g_ev": -0.058}
{"reaction": "Cc1ccc(-c2ncccc2CC(=O)O)cc1 + chlorine (ClCl) = Cc1ccc(-c2ncccc2CC(=O)O)c(Cl)c1 + hydrogen chloride (Cl)", "heat_of_reaction_ev": -1.266, "delta_g_ev": -1.230}
{"reaction": "Cc1ccc(-c2ncccc2CC(=O)O)cc1 + chlorine (ClCl) = Cc1ccc(-c2ncc(Cl)cc2CC(=O)O)cc1 + hydrogen chloride (Cl)", "heat_of_reaction_ev": -1.238, "delta_g_ev": -1.211}
{"reaction": "Cc1ccc(-c2ncccc2CC(=O)O)cc1 + chlorine (ClCl) = Cc1ccc(-c2ncccc2C(Cl)C(=O)O)cc1 + hydrogen chloride (Cl)", "heat_of_reaction_ev": -1.067, "delta_g_ev": -1.029}
{"reaction": "CCCC=NCO = CCCC=NC=O + hydrogen ([H][H])", "heat_of_reaction_ev": 0.582, "delta_g_ev": 0.209}
{"reaction": "CCCC=NCO + chlorine (ClCl) = CCC(Cl)C=NCO + hydrogen chloride (Cl)", "heat_of_reaction_ev": -1.291, "delta_g_ev": -1.262}
{"reaction": "CCCC=NCO + hydrogen ([H][H]) = CCCCNCO", "heat_of_reaction_ev": -0.929, "delta_g_ev": -0.549}
{"reaction": "CCCC=NCO + methane (C) = CC=NCO + propane (CCC)", "heat_of_reaction_ev": 0.108, "delta_g_ev": 0.044}
{"reaction": "CCCC=NCO + chlorine (ClCl) = CCCC=NC(O)Cl + hydrogen chloride (Cl)", "heat_of_reaction_ev": -1.493, "delta_g_ev": -1.452}